Computed proton affinities of CNc1cn[nH]c1C (gas phase, 298.15 K, ±1.9 kJ/mol):

ion formed: atom, proton affinity (kJ/mol)
CNc1c[nH+][nH]c1C: N, 942
C[NH2+]c1cn[nH]c1C: N, 917